Bond strengths of CCCC1CO1 (calculated, gas phase, 298.15 K, ±0.018 eV)

bond: radicals formed, bond dissociation enthalpy (eV)
C-C: [CH2]C + [CH2]C1CO1, 3.761
C-C: [CH3] + [CH2]CC1CO1, 3.893
C-C: [CH2]CC + [CH]1CO1, 4.169
C-H: CC[CH]C1CO1 + [H], 4.224
C-H: C[CH]CC1CO1 + [H], 4.296
C-H: [CH2]CCC1CO1 + [H], 4.401
C-H: CCC[C]1CO1 + [H], 4.446
C-H: CCCC1[CH]O1 + [H], 4.494